Computed geometry and vibrations (gas phase, Å, at the energy minimum)

**C[Si](C)(C)CSSCC(F)F, C6H14F2S2Si**

Harmonic vibrations (cm^-1): 12, 25, 44, 67, 86, 106, 133, 141, 158, 159, 182, 187, 202, 232, 236, 271, 295, 388, 461, 527, 565, 602, 667, 671, 679, 708, 715, 757, 776, 788, 812, 849, 867, 874, 878, 1036, 1082, 1092, 1136, 1151, 1223, 1266, 1291, 1293, 1300, 1395, 1423, 1434, 1452, 1456, 1459, 1460, 1470, 1470, 1476, 3028, 3029, 3030, 3033, 3068, 3095, 3110, 3111, 3112, 3113, 3114, 3116, 3116, 3135
Zero-point energy: 121.1 kcal/mol
Entropy at 298.15 K (vibrations below 60 cm^-1 counted as 60): 545.9 J/(mol K)
Rotational constants (GHz): 1.341, 0.286, 0.267

25
C[Si](C)(C)CSSCC(F)F
C 0.643 0.249 -0.653
F -1.720 3.588 2.847
H 0.404 4.273 1.410
S 1.029 0.383 1.105
C -0.319 -1.527 -2.900
C 0.156 3.216 1.503
H -2.285 -1.094 -0.300
H 1.540 0.479 -1.229
H -0.680 -2.510 -3.206
H 1.588 -2.701 0.435
C -0.498 2.984 2.839
H 0.577 -1.306 -3.481
F 0.233 3.557 3.827
C 1.370 -2.721 -0.633
H -0.133 0.972 -0.913
H 1.070 -3.736 -0.896
Si 0.035 -1.496 -1.069
H -0.636 1.931 3.078
H -1.925 -2.819 -0.345
H -0.532 2.940 0.707
C -1.516 -1.839 -0.093
H -1.318 -1.825 0.979
H -1.082 -0.795 -3.169
H 2.296 -2.497 -1.165
S 1.703 2.293 1.323

**CN(C)c1cccc(CCN)c1, C10H16N2**

Harmonic vibrations (cm^-1): 35, 55, 90, 131, 152, 178, 192, 238, 266, 288, 308, 352, 416, 432, 468, 493, 540, 555, 644, 708, 719, 790, 843, 861, 866, 879, 907, 940, 981, 995, 1018, 1057, 1086, 1116, 1123, 1134, 1157, 1168, 1185, 1197, 1219, 1240, 1272, 1337, 1349, 1357, 1361, 1384, 1424, 1449, 1477, 1486, 1491, 1497, 1504, 1517, 1520, 1536, 1541, 1630, 1654, 1656, 2981, 2982, 2987, 3045, 3074, 3088, 3090, 3098, 3133, 3142, 3173, 3190, 3211, 3224, 3495, 3583
Zero-point energy: 155.8 kcal/mol
Entropy at 298.15 K (vibrations below 60 cm^-1 counted as 60): 459.8 J/(mol K)
Rotational constants (GHz): 1.541, 0.586, 0.470

28
CN(C)c1cccc(CCN)c1
H -0.479 -0.745 -3.883
C 0.056 -0.477 -0.052
C 0.340 -0.401 1.308
H 0.938 2.245 -3.026
C 0.538 0.480 -0.962
H -3.402 -0.314 2.353
H 0.477 -1.642 3.039
C 1.346 1.512 -0.459
H -1.234 -1.110 -2.341
H 2.257 2.388 1.259
H 1.759 2.259 -1.119
H -0.557 -1.297 -0.394
C -0.291 -0.847 -2.818
H 1.367 0.704 2.842
C -0.251 -1.405 2.261
N -2.558 -0.660 1.916
H -1.273 0.021 3.495
N 0.206 0.416 -2.312
H 0.647 1.016 -4.243
C 1.133 0.642 1.788
H -2.253 0.055 1.267
H -1.890 -1.626 3.627
H -0.491 -2.327 1.731
H 0.414 -1.673 -2.663
C 1.017 1.180 -3.235
C 1.629 1.585 0.898
H 2.077 0.900 -3.200
C -1.522 -0.880 2.922

**C=CO[C@@H](O)/C=C/c1ccc([N+](=O)[O-])cc1, C11H11NO4**

Harmonic vibrations (cm^-1): 14, 37, 53, 57, 77, 135, 146, 164, 197, 218, 255, 316, 336, 351, 414, 419, 470, 499, 505, 535, 608, 641, 650, 697, 710, 720, 762, 839, 841, 847, 861, 879, 886, 943, 984, 986, 994, 996, 1008, 1033, 1068, 1122, 1131, 1135, 1202, 1225, 1230, 1283, 1299, 1323, 1344, 1353, 1359, 1386, 1400, 1438, 1444, 1449, 1536, 1584, 1647, 1652, 1682, 1711, 3055, 3176, 3181, 3185, 3191, 3203, 3212, 3236, 3237, 3279, 3811
Zero-point energy: 129.9 kcal/mol
Entropy at 298.15 K (vibrations below 60 cm^-1 counted as 60): 517.2 J/(mol K)
Rotational constants (GHz): 2.193, 0.165, 0.155

27
C=CO[C@@H](O)/C=C/c1ccc([N+](=O)[O-])cc1
O -1.146 5.989 0.134
C 2.236 -4.817 -0.314
O -3.114 5.155 -0.216
C 0.385 -2.685 -0.190
N -1.911 5.050 -0.030
H 3.550 -3.305 0.365
H 3.040 -5.526 -0.432
H 1.228 -5.140 -0.517
C -2.189 2.612 -0.175
H -1.293 -1.363 -0.577
C 0.540 2.261 0.231
C 2.541 -3.594 0.113
H 0.425 -3.141 -1.182
O -0.377 -3.571 0.586
C -0.262 -1.335 -0.247
H 1.600 2.121 0.389
C 0.341 -0.189 0.080
C -1.650 1.338 -0.144
H -2.309 0.490 -0.264
C -1.343 3.698 -0.002
C 0.017 3.546 0.203
H -3.244 2.777 -0.324
C -0.277 1.141 0.052
H 0.640 4.417 0.337
O 1.694 -2.538 0.299
H -0.503 -3.166 1.449
H 1.381 -0.225 0.379

**C=CO[C@@H](O)/C=C\c1ccc([N+](=O)[O-])cc1, C11H11NO4**

Harmonic vibrations (cm^-1): 27, 44, 64, 75, 90, 127, 144, 188, 218, 244, 286, 301, 314, 361, 415, 426, 448, 514, 527, 586, 603, 628, 645, 696, 714, 720, 748, 784, 814, 857, 859, 871, 895, 964, 987, 989, 999, 1005, 1016, 1035, 1042, 1120, 1130, 1134, 1201, 1207, 1224, 1241, 1293, 1336, 1346, 1355, 1375, 1386, 1430, 1439, 1449, 1464, 1536, 1582, 1647, 1648, 1682, 1700, 3078, 3155, 3179, 3181, 3189, 3209, 3214, 3235, 3236, 3278, 3815
Zero-point energy: 130.0 kcal/mol
Entropy at 298.15 K (vibrations below 60 cm^-1 counted as 60): 511.2 J/(mol K)
Rotational constants (GHz): 1.096, 0.232, 0.208

27
C=CO[C@@H](O)/C=C\c1ccc([N+](=O)[O-])cc1
C -0.090 2.082 -2.599
H -1.463 0.506 -3.042
N 1.567 3.788 -1.978
H -1.166 -1.792 -2.244
O -1.414 -2.293 2.033
O 2.517 4.088 -1.270
H -0.789 -0.696 4.919
H -2.305 -2.229 3.832
C 0.983 2.452 -1.803
C -0.901 -2.107 -0.213
O 1.066 4.518 -2.821
C -0.119 -0.065 -1.466
C -0.592 -0.989 3.900
C -1.448 -1.823 3.315
H 2.382 1.923 -0.278
H 1.422 -0.350 0.010
C -0.627 0.816 -2.429
H 0.921 -3.042 1.267
C 1.533 1.600 -0.860
H -0.479 2.773 -3.329
C -0.749 -1.386 -1.330
H 0.295 -0.613 3.418
H -0.483 -0.624 1.299
O 0.840 -2.106 1.469
H -1.410 -3.062 -0.268
C 0.979 0.337 -0.696
C -0.472 -1.706 1.164